**Computed conformers (isolated molecules, atoms numbered as in the SMILES, hydrogens last, machine-learned potential, ±0.4 kJ/mol)**

COc1ccc(CC(=O)NCCF)cc1:

conformer: shape | relative energy (kJ/mol)
1: C1-O2-C3-C4 0°; C5-C6-C7-C8 -85°; C6-C7-C8-O9 177°; C7-C8-N10-C11 176°; C8-N10-C11-C12 -83° | 0.0
2: C1-O2-C3-C4 180°; C5-C6-C7-C8 -88°; C6-C7-C8-O9 -176°; C7-C8-N10-C11 -177°; C8-N10-C11-C12 84° | 0.1
3: C1-O2-C3-C4 -180°; C5-C6-C7-C8 -84°; C6-C7-C8-O9 177°; C7-C8-N10-C11 176°; C8-N10-C11-C12 -83° | 0.4
4: C1-O2-C3-C4 0°; C5-C6-C7-C8 -120°; C6-C7-C8-O9 -95°; C7-C8-N10-C11 -179°; C8-N10-C11-C12 -89° | 6.7

COc1ccc(CC(=O)NCNC(C)=O)cc1:

1: C1-O2-C3-C4 0°; C5-C6-C7-C8 81°; C6-C7-C8-O9 -177°; C7-C8-N10-C11 -174°; C8-N10-C11-N12 67° | 0.0
2: C1-O2-C3-C4 -179°; C5-C6-C7-C8 94°; C6-C7-C8-O9 -176°; C7-C8-N10-C11 173°; C8-N10-C11-N12 -64° | 0.7
3: C1-O2-C3-C4 0°; C5-C6-C7-C8 -100°; C6-C7-C8-O9 -179°; C7-C8-N10-C11 -173°; C8-N10-C11-N12 66° | 0.8
4: C1-O2-C3-C4 -3°; C5-C6-C7-C8 98°; C6-C7-C8-O9 145°; C7-C8-N10-C11 173°; C8-N10-C11-N12 -72° | 1.2
5: C1-O2-C3-C4 -179°; C5-C6-C7-C8 -130°; C6-C7-C8-O9 -105°; C7-C8-N10-C11 -14°; C8-N10-C11-N12 -84° | 9.9

COc1ccc(CC(=O)NCS(C)(=O)=O)cc1:

1: C1-O2-C3-C4 0°; C5-C6-C7-C8 -80°; C6-C7-C8-O9 88°; C7-C8-N10-C11 161°; C8-N10-C11-S12 -99° | 0.0
2: C1-O2-C3-C4 -180°; C5-C6-C7-C8 -79°; C6-C7-C8-O9 -179°; C7-C8-N10-C11 175°; C8-N10-C11-S12 -94° | 0.6
3: C1-O2-C3-C4 -180°; C5-C6-C7-C8 -85°; C6-C7-C8-O9 -177°; C7-C8-N10-C11 178°; C8-N10-C11-S12 -96° | 0.7
4: C1-O2-C3-C4 -3°; C5-C6-C7-C8 71°; C6-C7-C8-O9 -108°; C7-C8-N10-C11 -170°; C8-N10-C11-S12 98° | 2.5

COc1ccc(CNC(=O)C[S@](C)=O)cc1:

1: C1-O2-C3-C4 -2°; C5-C6-C7-N8 -96°; C6-C7-N8-C9 76°; C7-N8-C9-O10 13°; N8-C9-C11-S12 56°; hydrogen bond N8-H···O14 1.98 Å | 0.0
2: C1-O2-C3-C4 0°; C5-C6-C7-N8 -111°; C6-C7-N8-C9 -95°; C7-N8-C9-O10 0°; N8-C9-C11-S12 47°; hydrogen bond N8-H···O14 1.99 Å | 8.0
3: C1-O2-C3-C4 0°; C5-C6-C7-N8 85°; C6-C7-N8-C9 -88°; C7-N8-C9-O10 -2°; N8-C9-C11-S12 46°; hydrogen bond N8-H···O14 1.98 Å | 8.2
4: C1-O2-C3-C4 1°; C5-C6-C7-N8 -88°; C6-C7-N8-C9 -162°; C7-N8-C9-O10 6°; N8-C9-C11-S12 59°; hydrogen bond N8-H···O14 2.05 Å | 10.6
5: C1-O2-C3-C4 179°; C5-C6-C7-N8 -91°; C6-C7-N8-C9 -84°; C7-N8-C9-O10 -7°; N8-C9-C11-S12 -51°; hydrogen bond N8-H···O14 2.03 Å | 12.8